# Geometry, computed (isolated molecules, Å, at the energy minimum)

39
C12H17N3O6S
H -0.9681 -2.1762 0.8090
H -1.5321 0.1369 1.3465
H -1.1835 0.4403 -2.2208
O 2.8255 -0.8106 0.6173
H 0.7558 -3.8691 -1.8559
H 2.0762 0.2487 -2.9680
H 0.7905 -3.4067 -0.1681
O 2.4008 1.9773 0.9215
C -1.9455 0.0335 0.3467
O 0.8897 0.6966 -1.3153
C -0.9595 -0.6348 -0.6361
H -2.3822 0.9732 0.0158
C 2.1197 0.8162 -2.0403
H 2.2147 1.8735 -2.2641
C 1.0207 -1.7719 -1.5672
C -1.4681 -1.9832 -0.1400
H 2.9692 0.4930 -1.4426
H -3.3113 -1.6159 1.1089
H -3.4809 -1.2156 -0.6215
H -1.4945 -4.0728 -0.7239
N 2.0850 3.2655 1.3500
N 0.4164 1.8330 1.8736
O 0.5975 5.3929 2.5123
C 0.5632 -0.5506 -0.7488
O -1.4431 -0.4492 -1.9626
H -1.5929 4.5722 3.4867
H 2.1068 -1.8443 -1.5402
C 0.1608 4.2653 2.5110
N -1.0253 3.8814 3.0327
H -1.5611 -2.9320 -2.0723
O 0.7441 -1.2215 1.9134
C 0.9098 3.1194 1.8988
H -1.3042 2.9177 3.0154
C 1.3675 1.2104 1.2628
C 0.4022 -3.1187 -1.1486
C -1.1339 -3.1096 -1.0852
C -2.7939 -1.2711 0.2179
H 0.7193 -1.5508 -2.5913
S 1.4445 -0.5420 0.8724
SMILES: CO[C@]1(S(=O)(=O)c2nc(C(N)=O)no2)CCC[C@@H]2CC[C@]21O